## Vibrations (computed, isolated molecules, harmonic)

### CN(C)/C=C/C=C/C=C\C#N, C9H12N2

Harmonic vibrations (cm^-1): 41, 55, 78, 120, 133, 194, 200, 226, 230, 259, 300, 344, 385, 421, 435, 503, 565, 602, 716, 742, 828, 878, 881, 935, 938, 972, 1018, 1088, 1116, 1128, 1140, 1168, 1193, 1214, 1242, 1294, 1326, 1329, 1380, 1402, 1438, 1452, 1475, 1493, 1498, 1516, 1530, 1610, 1657, 1686, 2262, 2991, 2995, 3090, 3094, 3129, 3136, 3140, 3159, 3160, 3168, 3189, 3218
Zero-point energy: 5.214 eV
Entropy at 298.15 K (vibrations below 60 cm^-1 counted as 60): 459.8 J/(mol K)
Rotational constants (GHz): 3.366, 0.321, 0.295

### CN(C)/C=C/C=C\C=C\C#N, C9H12N2

Harmonic vibrations (cm^-1): 42, 53, 93, 129, 134, 167, 182, 212, 224, 246, 309, 328, 368, 429, 455, 539, 554, 558, 676, 772, 829, 846, 882, 942, 981, 1007, 1019, 1061, 1089, 1126, 1130, 1168, 1187, 1236, 1265, 1290, 1317, 1350, 1359, 1402, 1451, 1461, 1477, 1493, 1498, 1517, 1530, 1619, 1654, 1684, 2263, 2992, 2998, 3091, 3092, 3136, 3139, 3144, 3160, 3172, 3180, 3191, 3205
Zero-point energy: 5.214 eV
Entropy at 298.15 K (vibrations below 60 cm^-1 counted as 60): 461.6 J/(mol K)
Rotational constants (GHz): 2.558, 0.347, 0.308

### CS(=O)(=O)c1nc(SCc2cccc(/C=N/O)c2)ns1, C11H11N3O3S3

Harmonic vibrations (cm^-1): 29, 38, 73, 82, 92, 114, 121, 130, 143, 174, 192, 220, 245, 252, 268, 303, 312, 320, 338, 361, 382, 383, 458, 468, 478, 501, 537, 549, 589, 608, 647, 653, 702, 707, 710, 717, 776, 788, 811, 822, 885, 919, 925, 931, 959, 986, 989, 994, 995, 1017, 1021, 1104, 1106, 1164, 1181, 1184, 1188, 1224, 1253, 1273, 1317, 1331, 1346, 1349, 1370, 1376, 1446, 1466, 1472, 1478, 1484, 1486, 1529, 1631, 1653, 1677, 3059, 3072, 3130, 3135, 3166, 3177, 3183, 3185, 3204, 3226, 3694
Zero-point energy: 5.953 eV
Entropy at 298.15 K (vibrations below 60 cm^-1 counted as 60): 583.9 J/(mol K)
Rotational constants (GHz): 0.392, 0.239, 0.181

### CC(C)(C)[C@@H]1CCSC1, C8H16S

Harmonic vibrations (cm^-1): 59, 90, 178, 198, 232, 265, 277, 295, 322, 344, 378, 441, 486, 499, 530, 705, 746, 788, 847, 889, 905, 948, 951, 959, 983, 1001, 1036, 1041, 1062, 1085, 1122, 1177, 1220, 1238, 1259, 1269, 1290, 1309, 1325, 1364, 1384, 1402, 1404, 1431, 1485, 1488, 1492, 1493, 1498, 1507, 1515, 1516, 1525, 2999, 3024, 3027, 3034, 3048, 3062, 3065, 3097, 3099, 3102, 3104, 3109, 3112, 3116, 3125, 3128
Zero-point energy: 6.168 eV
Entropy at 298.15 K (vibrations below 60 cm^-1 counted as 60): 411.9 J/(mol K)
Rotational constants (GHz): 2.549, 0.869, 0.773

### ON[C@@H]1CS[C@H](F)S1, C3H6FNOS2

Harmonic vibrations (cm^-1): 83, 94, 180, 244, 336, 340, 354, 451, 486, 521, 596, 669, 730, 760, 798, 836, 946, 966, 1031, 1081, 1119, 1169, 1232, 1247, 1298, 1321, 1328, 1421, 1476, 1512, 3079, 3106, 3128, 3144, 3465, 3642
Zero-point energy: 2.739 eV
Entropy at 298.15 K (vibrations below 60 cm^-1 counted as 60): 375.2 J/(mol K)
Rotational constants (GHz): 1.961, 1.311, 1.143

### c1cc2cc(OC[C@@H]3CC[C@@H]4CCCCC[C@@H]4C3)ccc2cn1, C21H27NO

Harmonic vibrations (cm^-1): 17, 27, 39, 66, 101, 126, 141, 148, 158, 185, 218, 243, 256, 278, 302, 305, 337, 362, 378, 395, 396, 437, 458, 469, 475, 500, 506, 520, 542, 563, 575, 626, 650, 671, 742, 760, 781, 802, 804, 811, 814, 833, 848, 857, 867, 875, 907, 931, 940, 947, 953, 971, 977, 980, 982, 991, 994, 1003, 1032, 1057, 1062, 1080, 1083, 1091, 1108, 1123, 1132, 1146, 1155, 1157, 1180, 1187, 1211, 1212, 1227, 1234, 1251, 1255, 1261, 1286, 1288, 1299, 1301, 1302, 1317, 1319, 1338, 1348, 1368, 1371, 1374, 1378, 1386, 1388, 1391, 1398, 1400, 1402, 1408, 1419, 1429, 1436, 1448, 1483, 1487, 1490, 1493, 1496, 1500, 1503, 1505, 1509, 1518, 1538, 1624, 1633, 1675, 2990, 2995, 3000, 3008, 3010, 3011, 3013, 3015, 3020, 3021, 3024, 3029, 3047, 3057, 3059, 3061, 3064, 3068, 3069, 3072, 3076, 3144, 3176, 3183, 3194, 3208, 3212
Zero-point energy: 12.037 eV
Entropy at 298.15 K (vibrations below 60 cm^-1 counted as 60): 590.5 J/(mol K)
Rotational constants (GHz): 0.745, 0.084, 0.081